## Calculated interaction energies of COC[C@@H]1CO1 and CS (methanethiol), C···S (gas phase, molecules kept rigid in the shapes that they have in contact, zero with the same shapes far apart, from a machine-learned potential, ±0.1 kcal/mol)

{"distance_angstrom": 3.25, "energy_kcal_per_mol": -1.7}
{"distance_angstrom": 3.45, "energy_kcal_per_mol": -4.0}
{"distance_angstrom": 3.65, "energy_kcal_per_mol": -4.5}
{"distance_angstrom": 3.85, "energy_kcal_per_mol": -4.2}
{"distance_angstrom": 4.05, "energy_kcal_per_mol": -3.6}
{"distance_angstrom": 4.35, "energy_kcal_per_mol": -2.7}
{"distance_angstrom": 4.65, "energy_kcal_per_mol": -2.0}
{"distance_angstrom": 5.15, "energy_kcal_per_mol": -1.2}
{"distance_angstrom": 5.65, "energy_kcal_per_mol": -0.7}
{"distance_angstrom": 6.65, "energy_kcal_per_mol": -0.3}
{"distance_angstrom": 7.65, "energy_kcal_per_mol": -0.2}
{"distance_angstrom": 9.65, "energy_kcal_per_mol": -0.1}